Computed geometry (isolated molecules, Å, at the energy minimum)

11
CH4BrO4P
P -0.56 -0.58 -0.51
H 1.34 -1.53 -0.46
O -1.90 -1.32 -0.17
H 0.44 1.91 -0.05
H -2.65 -0.91 -0.62
O 0.41 -1.81 -0.51
O -0.24 0.19 0.86
C 0.63 1.27 0.80
H 0.60 1.79 1.75
O -0.56 0.30 -1.67
Br 2.50 0.68 0.60

Structure: O=P(O)(O)OCBr

14
C2H5F2O4P
P 1.22 -0.87 -0.20
H -2.16 0.47 1.11
C -0.91 0.55 -0.68
O -0.35 -0.73 -0.42
C -1.44 1.12 0.61
O 1.49 -2.37 -0.59
F -2.01 2.32 0.36
O 1.41 -1.00 1.36
H -1.74 0.41 -1.38
H 1.17 -0.18 1.81
O 1.99 0.15 -0.89
H -0.17 1.22 -1.10
H 1.90 -2.43 -1.46
F -0.40 1.33 1.47

Structure: O=P(O)(O)OCC(F)F

18
C4H9O4P
H -1.39 1.56 0.20
H 0.18 -0.74 1.49
H -2.24 -1.17 1.40
H -3.33 0.04 0.59
H -0.04 0.86 2.23
O 1.23 0.84 0.67
O 3.40 0.58 -0.26
P 1.94 0.02 -0.46
O 1.74 -1.42 -0.42
C -2.35 -0.39 0.66
H -1.98 -0.16 -1.52
C -1.53 -0.51 -0.60
H 4.01 0.21 -0.90
H -0.87 -1.36 -0.68
H 0.86 0.13 -2.28
O 1.52 0.67 -1.84
C 0.03 0.32 1.29
C -1.17 0.53 0.44

Structure: O=P(O)(O)OCC1CC1

22
C7H9O5P
O -0.83 0.32 -0.97
H -1.08 -1.97 -0.18
C -0.48 0.85 0.25
P 0.26 -2.40 -1.77
H 1.63 -3.83 -2.50
H 2.07 1.50 2.36
O -0.58 -2.52 -2.95
C 0.82 0.90 0.73
O 0.98 -0.98 -1.65
H 1.64 0.50 0.16
O -0.41 -2.64 -0.37
C -1.29 1.86 2.28
C 0.18 0.16 -1.92
C 1.06 1.46 1.99
C -1.54 1.32 1.02
H 0.20 2.36 3.74
O 1.47 -3.39 -1.66
H -2.12 2.23 2.87
H 0.86 1.01 -1.91
C 0.01 1.93 2.76
H -2.54 1.27 0.62
H -0.32 0.04 -2.88

Structure: O=P(O)(O)OCOc1ccccc1

24
C8H8F3O4P
F 4.40 0.17 -2.17
C 2.18 1.08 -0.85
F 4.22 -1.49 -0.81
H 1.26 -2.13 -1.44
H 3.03 1.74 -0.95
H -1.37 2.30 0.50
C 0.98 1.55 -0.33
H -0.87 -1.28 -0.51
H 0.90 2.59 -0.02
O -2.85 -1.50 0.85
C 2.27 -0.25 -1.25
F 3.38 -1.63 -2.79
C -1.41 1.23 0.35
C 3.57 -0.79 -1.76
O -4.12 0.53 1.76
C -0.12 0.71 -0.21
O -2.72 -0.79 3.32
H -2.24 1.00 -0.32
O -1.67 0.65 1.65
P -2.83 -0.39 1.80
H -2.24 -1.62 3.42
C 1.18 -1.10 -1.13
C -0.02 -0.62 -0.61
H -4.90 0.04 1.50

Structure: O=P(O)(O)OCc1ccc(C(F)(F)F)cc1

13
CH4NO6P
H -0.78 -0.44 3.09
O 1.25 0.58 -1.57
P 0.30 -0.13 1.29
H -1.83 0.28 -1.44
O 1.55 0.79 1.28
O -0.08 -0.13 -3.13
O -0.69 0.54 0.21
H -0.95 -1.20 -0.87
O -0.33 0.29 2.67
H 1.86 0.92 0.37
N 0.18 0.15 -1.98
O 0.45 -1.56 1.05
C -0.93 -0.11 -0.98

Structure: O=[N+]([O-])COP(=O)(O)O